A distorted molecule: calculated positions (Å) and forces (eV/Å, ±0.009); atoms in the order of the SMILES, hydrogens last

O=C/C=C/C=C/C=C/c1ccc(Cl)cc1

Energy above the relaxed shape: 7.525 eV

26
positions, forces
O -4.974 1.485 -5.331 3.678 0.823 2.340
C -3.989 1.760 -4.528 -4.553 2.319 -1.569
C -3.364 0.776 -3.726 3.000 4.267 2.103
C -2.428 1.186 -2.731 -2.809 -0.463 -2.593
C -1.767 0.399 -1.874 3.302 -4.013 2.208
C -0.757 0.766 -0.864 -6.161 5.136 -6.192
C -0.267 -0.171 -0.114 7.622 13.563 6.891
C 0.794 0.410 0.800 -3.216 -11.711 -1.580
C 1.609 -0.368 1.751 -0.125 3.517 -1.171
C 2.457 0.433 2.532 -0.524 -16.951 0.901
C 3.211 -0.513 3.469 1.956 12.884 1.066
C 3.114 -1.735 3.651 0.617 -7.722 0.185
Cl 4.200 -2.685 4.686 -0.698 0.639 -0.208
C 2.373 -2.430 2.706 0.200 -0.371 1.475
C 1.649 -1.759 1.844 -3.508 -0.829 -4.382
H -3.843 2.963 -4.242 0.161 -2.982 -0.817
H -3.559 -0.184 -3.890 -0.819 -3.855 -0.672
H -2.302 2.191 -2.554 0.136 2.462 -0.093
H -1.822 -0.732 -2.075 -0.174 1.589 0.556
H -0.683 1.976 -0.869 0.542 -3.107 0.811
H -0.317 -1.041 -0.202 -1.371 -13.202 -1.431
H 0.937 1.316 0.930 0.717 8.623 0.394
H 2.597 1.302 2.663 1.427 11.655 1.041
H 3.894 0.061 4.210 -0.983 -0.896 -1.336
H 2.301 -3.442 2.772 -0.026 -2.739 -0.052
H 0.988 -2.355 1.030 1.608 1.364 2.125